# Computed bond strengths of COCN(C=O)C[Si](C)(C)C (gas phase, 298.15 K, machine-learned potential, ±0.5 kcal/mol)

bond: radicals formed; bond dissociation enthalpy (kcal/mol)
C-O: [CH3] (methyl radical) + C[Si](C)(C)CN(C=O)C[O]; 84.9
C-O: C[O] (methoxy radical) + [CH2]N(C=O)C[Si](C)(C)C; 81.8
C-N: [CH2]OC + C[Si](C)(C)C[N]C=O; 87.2
C-N: COC[N]C[Si](C)(C)C + [CH]=O (formyl radical); 91.5
C-N: COC[N]C=O + [CH2][Si](C)(C)C; 91.5
C-Si: [CH2]N(C=O)COC + C[Si](C)C; 82.9
C-Si: COCN(C=O)C[Si](C)C + [CH3] (methyl radical); 92.3
C-H: [CH2]OCN(C=O)C[Si](C)(C)C + [H] (hydrogen atom); 97.0
C-H: CO[CH]N(C=O)C[Si](C)(C)C + [H] (hydrogen atom); 94.2
C-H: COCN([C]=O)C[Si](C)(C)C + [H] (hydrogen atom); 94.3
C-H: COCN([CH][Si](C)(C)C)C=O + [H] (hydrogen atom); 88.6
C-H: [CH2][Si](C)(C)CN(C=O)COC + [H] (hydrogen atom); 100.5